# Electron affinities of radicals (calculated, isolated molecules, 298.15 K, ±0.5 kcal/mol)

radical	anion	electron affinity (kcal/mol)
O=C([S])C1CCCN1	O=C([S-])C1CCCN1	64.8
O=C(S)[C]1CCCN1	O=C(S)[C-]1CCCN1	27.7
[NH]c1nc(C(=O)O)c[nH]1	[NH-]c1nc(C(=O)O)c[nH]1	54.1
Nc1nc(C([O])=O)c[nH]1	Nc1nc(C(=O)[O-])c[nH]1	74.7
NC1=NC(C(=O)O)=C[N]1	Nc1nc(C(=O)O)c[n-]1	65.6